## Vibrations (computed, isolated molecules, harmonic)

### C=CN1CC[C@H](C#N)CC1=O, C8H10N2O

Harmonic vibrations (cm^-1): 63, 102, 128, 138, 172, 252, 261, 309, 353, 440, 458, 494, 526, 592, 615, 658, 712, 726, 841, 869, 929, 953, 993, 1011, 1025, 1068, 1097, 1125, 1144, 1194, 1263, 1286, 1298, 1310, 1327, 1338, 1367, 1375, 1410, 1452, 1465, 1476, 1501, 1533, 1685, 1743, 2294, 3017, 3045, 3058, 3065, 3082, 3117, 3133, 3178, 3237, 3270
Zero-point energy: 108.0 kcal/mol
Entropy at 298.15 K (vibrations below 60 cm^-1 counted as 60): 415.0 J/(mol K)
Rotational constants (GHz): 2.449, 0.689, 0.552

### C=CN1CC[C@H](C(=O)O)CC1=O, C8H11NO3

Harmonic vibrations (cm^-1): 32, 60, 103, 139, 147, 180, 245, 264, 299, 349, 444, 471, 489, 546, 576, 616, 630, 675, 707, 718, 769, 844, 865, 933, 951, 976, 1000, 1026, 1067, 1097, 1122, 1144, 1183, 1194, 1265, 1281, 1299, 1300, 1321, 1337, 1361, 1368, 1384, 1434, 1451, 1464, 1477, 1500, 1533, 1685, 1738, 1816, 3014, 3036, 3049, 3062, 3081, 3118, 3135, 3177, 3235, 3269, 3770
Zero-point energy: 118.4 kcal/mol
Entropy at 298.15 K (vibrations below 60 cm^-1 counted as 60): 439.6 J/(mol K)
Rotational constants (GHz): 2.050, 0.541, 0.451